Vibrations (calculated, gas phase, harmonic)

CS(=O)(=O)c1c[nH]c(C(=O)O)n1, C5H6N2O4S

Frequencies (harmonic, cm-1): 43, 75, 100, 127, 185, 196, 217, 278, 318, 332, 415, 443, 507, 548, 587, 622, 642, 676, 690, 748, 784, 795, 843, 966, 978, 994, 1010, 1103, 1173, 1187, 1236, 1306, 1346, 1353, 1388, 1421, 1459, 1464, 1488, 1529, 1577, 1837, 3062, 3168, 3180, 3296, 3642, 3701
Zero-point energy: 329.2 kJ/mol
Entropy at 298.15 K (vibrations below 60 cm^-1 counted as 60): 437.9 J/(mol K)
Rotational constants (GHz): 2.075, 0.456, 0.407

FC(F)(F)CCS, C3H5F3S

Frequencies (harmonic, cm-1): 76, 100, 148, 221, 266, 366, 388, 544, 556, 649, 728, 781, 850, 881, 1026, 1076, 1144, 1186, 1261, 1277, 1312, 1343, 1412, 1480, 1494, 2703, 3076, 3085, 3127, 3147
Zero-point energy: 213.5 kJ/mol
Entropy at 298.15 K (vibrations below 60 cm^-1 counted as 60): 367.0 J/(mol K)
Rotational constants (GHz): 4.946, 0.945, 0.936

N=C(CC(F)(F)F)c1ccncc1, C8H7F3N2

Frequencies (harmonic, cm-1): 25, 38, 61, 119, 167, 202, 278, 331, 380, 394, 429, 514, 519, 544, 574, 616, 675, 706, 754, 775, 830, 870, 881, 936, 972, 982, 1006, 1009, 1035, 1091, 1111, 1137, 1188, 1223, 1245, 1252, 1287, 1307, 1354, 1378, 1409, 1442, 1473, 1531, 1599, 1643, 1678, 3088, 3155, 3178, 3179, 3197, 3207, 3444
Zero-point energy: 379.3 kJ/mol
Entropy at 298.15 K (vibrations below 60 cm^-1 counted as 60): 439.1 J/(mol K)
Rotational constants (GHz): 1.510, 0.511, 0.458

C#COB(O)c1cc(Cl)c2c(CN)nccc2c1, C12H10BClN2O2

Frequencies (harmonic, cm-1): 14, 39, 57, 65, 102, 116, 152, 160, 198, 202, 211, 258, 268, 285, 308, 351, 428, 448, 458, 462, 487, 522, 532, 565, 568, 586, 610, 615, 649, 666, 699, 719, 794, 808, 830, 865, 916, 923, 937, 940, 954, 986, 996, 1019, 1105, 1115, 1149, 1165, 1186, 1191, 1234, 1267, 1303, 1329, 1362, 1381, 1390, 1406, 1408, 1435, 1472, 1491, 1508, 1597, 1629, 1662, 1681, 2233, 3068, 3113, 3182, 3183, 3201, 3206, 3475, 3503, 3574, 3783
Zero-point energy: 536.9 kJ/mol
Entropy at 298.15 K (vibrations below 60 cm^-1 counted as 60): 545.9 J/(mol K)
Rotational constants (GHz): 0.803, 0.198, 0.159